Bond dissociation enthalpy by substituent, calculated (gas phase, 298.15 K, ±0.6 kcal/mol):

substituent: molecule | product | bond dissociation enthalpy (kcal/mol)
- cyano: CC(C)(C)CC(=O)Nc1cccc(C#N)c1 | [CH2]C(C)(C)C + N#Cc1cccc(N[C]=O)c1 | 88.7
- acetoxy: CC(=O)Oc1cccc(NC(=O)CC(C)(C)C)c1 | CC(=O)Oc1cccc(N[C]=O)c1 + [CH2]C(C)(C)C | 88.0
- cyclopropyl: CC(C)(C)CC(=O)Nc1cccc(C2CC2)c1 | [CH2]C(C)(C)C + O=[C]Nc1cccc(C2CC2)c1 | 87.2
- trifluoromethyl: CC(C)(C)CC(=O)Nc1cccc(C(F)(F)F)c1 | [CH2]C(C)(C)C + O=[C]Nc1cccc(C(F)(F)F)c1 | 88.4
- chloro: CC(C)(C)CC(=O)Nc1cccc(Cl)c1 | [CH2]C(C)(C)C + O=[C]Nc1cccc(Cl)c1 | 88.1